# Acidities (computed, gas phase, 298.15 K, ±0.5 kcal/mol)

## N#CCC(=O)NCBr

{"ion_formed": "N#C[CH-]C(=O)NCBr", "atom": "C", "deprotonation_enthalpy_kcal_per_mol": 332.5}
{"ion_formed": "N#CCC(=O)[N-]CBr", "atom": "N", "deprotonation_enthalpy_kcal_per_mol": 334.2}

## CC(=O)c1cc(N)no1

{"ion_formed": "[CH2-]C(=O)c1cc(N)no1", "atom": "C", "deprotonation_enthalpy_kcal_per_mol": 355.6}
{"ion_formed": "CC(=O)c1cc([NH-])no1", "atom": "N", "deprotonation_enthalpy_kcal_per_mol": 356.0}

## CNS(=O)(=O)CO

{"ion_formed": "C[N-]S(=O)(=O)CO", "atom": "N", "deprotonation_enthalpy_kcal_per_mol": 342.1}
{"ion_formed": "CNS(=O)(=O)C[O-]", "atom": "O", "deprotonation_enthalpy_kcal_per_mol": 347.2}
{"ion_formed": "CNS(=O)(=O)[CH-]O", "atom": "C", "deprotonation_enthalpy_kcal_per_mol": 370.9}